Calculated electron affinities of radicals (gas phase, 298.15 K, ±0.02 eV)

| radical | anion | electron affinity (eV) |
| --- | --- | --- |
| CC[CH]C(=O)CN=[N+]=[N-] | CC[CH-]C(=O)CN=[N+]=[N-] | 2.187 |
| CCCC(=O)[CH]N=[N+]=[N-] | CCCC(=O)[CH-]N=[N+]=[N-] | 1.874 |
| CC[CH]C(=O)COC | CC[CH-]C(=O)COC | 1.815 |
| CCCC(=O)[CH]OC | CCCC(=O)[CH-]OC | 1.485 |
| CC[CH]C(=O)CS | CC[CH-]C(=O)CS | 2.112 |
| CCCC(=O)[CH]S | CCCC(=O)[CH-]S | 1.771 |
| CCCC(=O)C[S] | CCCC(=O)C[S-] | 2.511 |